# Calculated bond strengths of COC1CCSN1 (isolated molecules, 298.15 K, machine-learned potential, ±0.019 eV)

{"bond": "C-H", "radicals_formed": "COC1[CH]CSN1 + [H] (hydrogen atom)", "bond_dissociation_enthalpy_ev": 4.321}
{"bond": "C-H", "radicals_formed": "[CH2]OC1CCSN1 + [H] (hydrogen atom)", "bond_dissociation_enthalpy_ev": 4.216}
{"bond": "C-H", "radicals_formed": "CO[C]1CCSN1 + [H] (hydrogen atom)", "bond_dissociation_enthalpy_ev": 4.166}
{"bond": "C-H", "radicals_formed": "COC1C[CH]SN1 + [H] (hydrogen atom)", "bond_dissociation_enthalpy_ev": 3.984}
{"bond": "C-O", "radicals_formed": "C[O] (methoxy radical) + [CH]1CCSN1", "bond_dissociation_enthalpy_ev": 3.752}
{"bond": "C-O", "radicals_formed": "[CH3] (methyl radical) + [O]C1CCSN1", "bond_dissociation_enthalpy_ev": 3.653}
{"bond": "N-H", "radicals_formed": "COC1CCS[N]1 + [H] (hydrogen atom)", "bond_dissociation_enthalpy_ev": 3.424}